## Computed reaction energies (gas phase, 298.15 K, from a machine-learned potential, ±3 kJ/mol)

reaction: ΔH (kJ/mol), Gibbs energy of reaction (kJ/mol), log10 K
- CSc1ccoc1 + ClCl (chlorine) ⇌ ClCSc1ccoc1 + Cl (hydrogen chloride): -114, -111, 19.4
- CSc1cocc1-c1ccccc1 + O[N+](=O)[O-] (nitric acid) ⇌ CSc1coc([N+](=O)[O-])c1-c1ccccc1 + O (water): -99, -93, 16.4
- CSc1cocc1Br + ClCl (chlorine) ⇌ CSc1coc(Cl)c1Br + Cl (hydrogen chloride): -109, -107, 18.8
- CSc1cocc1C#N + ClCl (chlorine) ⇌ N#Cc1cocc1SCCl + Cl (hydrogen chloride): -112, -108, 19.0
- CSc1cocc1C(=O)O + CO (methanol) ⇌ COC(=O)c1cocc1SC + O (water): -21, -16, 2.7
- CSc1cocc1CN + ClCl (chlorine) ⇌ NCc1cocc1SCCl + Cl (hydrogen chloride): -119, -115, 20.2